Conformers (computed, gas phase, atoms numbered as in the SMILES, hydrogens last, ±0.1 kcal/mol)

N[C@@H]1CCCC[C@H]2C[C@@H](O[C@@H]3CCC[C@@H]4CCNC[C@H]43)C[C@H]2C1:

conformer,shape,energy above the lowest (kcal/mol)
1,H24-N1-C2-C3 177°; C8-C9-O10-C11 -78°; C9-O10-C11-C12 -87°; O10 on C11 equatorial; C16 on C15 equatorial; C19 on C20 equatorial; C14 on C15 equatorial; C11 on C20 equatorial,0.00
2,H24-N1-C2-C3 179°; C8-C9-O10-C11 -173°; C9-O10-C11-C12 -125°; O10 on C11 equatorial; C16 on C15 equatorial; C19 on C20 equatorial; C14 on C15 equatorial; C11 on C20 equatorial,1.24
3,H24-N1-C2-C3 65°; C8-C9-O10-C11 -171°; C9-O10-C11-C12 -109°; O10 on C11 equatorial; C16 on C15 equatorial; C19 on C20 equatorial; C14 on C15 equatorial; C11 on C20 equatorial,1.72
4,H24-N1-C2-C3 -54°; C8-C9-O10-C11 -61°; C9-O10-C11-C12 -56°; O10 on C11 equatorial; C16 on C15 equatorial; C19 on C20 equatorial; C14 on C15 equatorial; C11 on C20 equatorial,1.91
5,H24-N1-C2-C3 66°; C8-C9-O10-C11 -175°; C9-O10-C11-C12 40°; O10 on C11 equatorial; C16 on C15 equatorial; C19 on C20 equatorial; C14 on C15 equatorial; C11 on C20 equatorial,4.04

N[C@@H]1CCCC[C@H]2C[C@H](O[C@@H]3CCC[C@H]4CCNC[C@H]43)C[C@H]2C1:

conformer,shape,energy above the lowest (kcal/mol)
1,H24-N1-C2-C3 179°; C8-C9-O10-C11 167°; C9-O10-C11-C12 -84°; O10 on C11 axial; C16 on C15 equatorial; C19 on C20 axial; C14 on C15 axial; C11 on C20 equatorial,0.00
2,H24-N1-C2-C3 179°; C8-C9-O10-C11 179°; C9-O10-C11-C12 -127°; O10 on C11 axial; C16 on C15 equatorial; C19 on C20 axial; C14 on C15 axial; C11 on C20 equatorial,0.06
3,H24-N1-C2-C3 -177°; C8-C9-O10-C11 83°; C9-O10-C11-C12 -150°; O10 on C11 axial; C16 on C15 equatorial; C19 on C20 axial; C14 on C15 axial; C11 on C20 equatorial,0.95
4,H24-N1-C2-C3 -52°; C8-C9-O10-C11 60°; C9-O10-C11-C12 -179°; O10 on C11 axial; C16 on C15 equatorial; C19 on C20 axial; C14 on C15 axial; C11 on C20 equatorial,1.31
5,H24-N1-C2-C3 -173°; C8-C9-O10-C11 180°; C9-O10-C11-C12 -73°,1.43

N[C@@H]1CCCC[C@@H]2CCSC[C@@H]2C1:

conformer,shape,energy above the lowest (kcal/mol)
1,H14-N1-C2-C3 -59°; C6 on C7 equatorial; C13 on C12 axial,0.00
2,H14-N1-C2-C3 178°; C6 on C7 equatorial; C13 on C12 axial,0.52
3,H14-N1-C2-C3 69°; C6 on C7 equatorial; C13 on C12 axial,0.72
4,H14-N1-C2-C3 -59°; C6 on C7 axial; C13 on C12 equatorial,2.19
5,H14-N1-C2-C3 68°; C6 on C7 axial; C13 on C12 equatorial,3.00

N[C@@H]1CCCC[C@@H]2CCSC[C@H]2C1:

conformer,shape,energy above the lowest (kcal/mol)
1,H14-N1-C2-C3 -67°,0.00
2,H14-N1-C2-C3 -62°,0.26
3,H14-N1-C2-C3 -168°,1.02
4,H14-N1-C2-C3 -60°,1.75
5,H14-N1-C2-C3 -179°,2.40

N[C@@H]1CCCC[C@H]2CCSC[C@@H]2C1:

conformer,shape,energy above the lowest (kcal/mol)
1,H14-N1-C2-C3 -53°; C6 on C7 equatorial; C13 on C12 equatorial,0.00
2,H14-N1-C2-C3 69°; C6 on C7 equatorial; C13 on C12 equatorial,0.14
3,H14-N1-C2-C3 -57°,3.42
4,H14-N1-C2-C3 -65°,4.01
5,H14-N1-C2-C3 -54°,4.14

N[C@@H]1CCCCC[C@@H]1[C@H](O)c1ncccn1:

conformer,shape,energy above the lowest (kcal/mol)
1,H17-N1-C2-C3 -177°; C7-C8-C9-O10 -70°; C8-C9-O10-H32 -126°; C8-C9-C11-N12 122°; hydrogen bond N1-H···O10 2.29 Å; hydrogen bond O10-H···N12 1.97 Å,0.00
2,H17-N1-C2-C3 61°; C7-C8-C9-O10 -70°; C8-C9-O10-H32 -127°; C8-C9-C11-N12 123°; hydrogen bond O10-H···N12 1.96 Å,0.69
3,H17-N1-C2-C3 -63°; C7-C8-C9-O10 -66°; C8-C9-O10-H32 -131°; C8-C9-C11-N12 -57°; hydrogen bond N1-H···O10 2.17 Å; hydrogen bond O10-H···N16 1.97 Å,1.56
4,H17-N1-C2-C3 -166°; C7-C8-C9-O10 75°; C8-C9-O10-H32 -113°; C8-C9-C11-N12 111°; hydrogen bond N1-H···N16 2.22 Å; hydrogen bond O10-H···N12 1.98 Å,2.19
5,H17-N1-C2-C3 -172°; C7-C8-C9-O10 173°; C8-C9-O10-H32 -81°; C8-C9-C11-N12 -101°; hydrogen bond O10-H···N16 2.20 Å,2.57